Electron affinities of radicals, calculated (isolated molecules, 298.15 K, machine-learned potential, ±2 kJ/mol)

radical: anion, electron affinity (kJ/mol)
- [NH]n1ccnn1: [NH-]n1ccnn1, 178
- N#C[CH]n1ccnn1: N#C[CH-]n1ccnn1, 220
- [CH2]C(=O)Nn1ccnn1: [CH2-]C(=O)Nn1ccnn1, 232
- O=C(O)[CH]n1ccnn1: O=C(O)[CH-]n1ccnn1, 238
- [O]n1ccnn1: [O-]n1ccnn1, 265
- [S]c1cnn[nH]1: [S-]c1cnn[nH]1, 274
- [CH2]S(=O)(=O)n1ccnn1: [CH2-]S(=O)(=O)n1ccnn1, 310
- CC(=O)[N]n1ccnn1: CC(=O)[N-]n1ccnn1, 321
- C=CCC1=CN=N[N]1: C=CCc1cnn[n-]1, 324
- [O]C(=O)Cn1ccnn1: O=C([O-])Cn1ccnn1, 410